## Computed conformers (isolated molecules, atoms numbered as in the SMILES, hydrogens last, ±0.4 kJ/mol)

### COc1ccc(-c2ccc(C(C)C)o2)cc1

| conformer | shape | energy above the lowest (kJ/mol) |
| --- | --- | --- |
| 1 | C1-O2-C3-C4 -179°; C5-C6-C7-C8 -4°; C9-C10-C11-C12 -120° | 0.0 |
| 2 | C1-O2-C3-C4 179°; C5-C6-C7-C8 168°; C9-C10-C11-C12 -6° | 0.8 |
| 3 | C1-O2-C3-C4 -180°; C5-C6-C7-C8 0°; C9-C10-C11-C12 118° | 1.1 |
| 4 | C1-O2-C3-C4 -180°; C5-C6-C7-C8 -179°; C9-C10-C11-C12 117° | 1.7 |
| 5 | C1-O2-C3-C4 0°; C5-C6-C7-C8 -180°; C9-C10-C11-C12 62° | 6.6 |

### C=C(B(O)O)c1cncc(S(=O)(=O)c2cccc(Br)c2)c1

| conformer | shape | energy above the lowest (kJ/mol) |
| --- | --- | --- |
| 1 | C1-C2-B3-O4 -12°; C2-B3-O4-H24 177°; C2-B3-O5-H25 -1°; C1-C2-C6-C7 135°; C9-C10-S11-O12 155° | 0.0 |
| 2 | C1-C2-B3-O4 -164°; C2-B3-O4-H24 179°; C2-B3-O5-H25 4°; C1-C2-C6-C7 -142°; C9-C10-S11-O12 153° | 2.0 |
| 3 | C1-C2-B3-O4 -179°; C2-B3-O4-H24 179°; C2-B3-O5-H25 -179°; C1-C2-C6-C7 42°; C9-C10-S11-O12 157° | 8.5 |
| 4 | C1-C2-B3-O4 -2°; C2-B3-O4-H24 180°; C2-B3-O5-H25 180°; C1-C2-C6-C7 41°; C9-C10-S11-O12 -160° | 8.8 |
| 5 | C1-C2-B3-O4 177°; C2-B3-O4-H24 -179°; C2-B3-O5-H25 178°; C1-C2-C6-C7 139°; C9-C10-S11-O12 18° | 9.8 |

### Cc1cc(Cl)ccc1S(N)(=O)=O

| conformer | shape | energy above the lowest (kJ/mol) |
| --- | --- | --- |
| 1 | C7-C8-S9-N10 116°; C8-S9-N10-H19 135° | 0.0 |
| 2 | C7-C8-S9-N10 -109°; C8-S9-N10-H19 -70° | 4.3 |
| 3 | C7-C8-S9-N10 2°; C8-S9-N10-H19 -117° | 4.4 |

### O=C(NC1CC1)N[C@@H]1CO[C@@H]2CNC[C@H]12

| conformer | shape | energy above the lowest (kJ/mol) |
| --- | --- | --- |
| 1 | O1-C2-N3-C4 163°; C2-N3-C4-C5 83°; O1-C2-N7-C8 14°; C2-N7-C8-C9 -165° | 0.0 |
| 2 | O1-C2-N3-C4 -164°; C2-N3-C4-C5 -152°; O1-C2-N7-C8 -11°; C2-N7-C8-C9 -103° | 4.5 |
| 3 | O1-C2-N3-C4 10°; C2-N3-C4-C5 -153°; O1-C2-N7-C8 10°; C2-N7-C8-C9 -165° | 7.0 |
| 4 | O1-C2-N3-C4 -163°; C2-N3-C4-C5 -83°; O1-C2-N7-C8 -11°; C2-N7-C8-C9 -77° | 13.5 |
| 5 | O1-C2-N3-C4 -164°; C2-N3-C4-C5 -83°; O1-C2-N7-C8 -11°; C2-N7-C8-C9 -178° | 14.9 |

### O=C(NC1CC1)N[C@@H]1CO[C@H]2CNC[C@@H]21

| conformer | shape | energy above the lowest (kJ/mol) |
| --- | --- | --- |
| 1 | O1-C2-N3-C4 165°; C2-N3-C4-C5 151°; O1-C2-N7-C8 13°; C2-N7-C8-C9 -171° | 0.0 |
| 2 | O1-C2-N3-C4 -163°; C2-N3-C4-C5 -84°; O1-C2-N7-C8 -10°; C2-N7-C8-C9 -70° | 2.3 |
| 3 | O1-C2-N3-C4 163°; C2-N3-C4-C5 84°; O1-C2-N7-C8 11°; C2-N7-C8-C9 -75° | 2.3 |
| 4 | O1-C2-N3-C4 9°; C2-N3-C4-C5 -84°; O1-C2-N7-C8 10°; C2-N7-C8-C9 -173° | 8.3 |
| 5 | O1-C2-N3-C4 -10°; C2-N3-C4-C5 86°; O1-C2-N7-C8 -8°; C2-N7-C8-C9 -166° | 9.5 |

### C=CC1([C@@H](C/N=C/[C@@]23CCC[C@@H]2NCS3)CNC(C)=O)CCCC1

| conformer | shape | energy above the lowest (kJ/mol) |
| --- | --- | --- |
| 1 | C1-C2-C3-C4 117°; C2-C3-C4-C5 154°; C3-C4-C5-N6 59°; C4-C5-N6-C7 108°; N6-C7-C8-C9 -15°; hydrogen bond N13-H···O20 2.18 Å | 0.0 |
| 2 | C1-C2-C3-C4 -117°; C2-C3-C4-C5 -64°; C3-C4-C5-N6 -174°; C4-C5-N6-C7 106°; N6-C7-C8-C9 -120°; hydrogen bond N13-H···O20 2.00 Å; hydrogen bond N17-H···N6 2.17 Å | 8.1 |
| 3 | C1-C2-C3-C4 117°; C2-C3-C4-C5 -53°; C3-C4-C5-N6 -62°; C4-C5-N6-C7 129°; N6-C7-C8-C9 -132° | 15.8 |
| 4 | C1-C2-C3-C4 115°; C2-C3-C4-C5 -68°; C3-C4-C5-N6 -91°; C4-C5-N6-C7 -123°; N6-C7-C8-C9 6° | 20.7 |
| 5 | C1-C2-C3-C4 101°; C2-C3-C4-C5 -68°; C3-C4-C5-N6 -173°; C4-C5-N6-C7 -114°; N6-C7-C8-C9 17° | 25.4 |